**Enthalpies of homolysis of CSC1C=CC(c2ccc(Cl)cc2)C=C1 (computed, isolated molecules, 298.15 K, from a machine-learned potential, ±0.6 kcal/mol)**

bond	radicals formed	enthalpy of homolysis (kcal/mol)
C-S	methyl radical ([CH3]) + [S]C1C=CC(c2ccc(Cl)cc2)C=C1	75.9
C-S	C[S] + Clc1ccc(C2C=C[CH]C=C2)cc1	50.9
C-C	CSC1C=C[CH]C=C1 + Clc1cc[c]cc1	78.1
C-Cl	CSC1C=CC(c2cc[c]cc2)C=C1 + chlorine atom ([Cl])	97.1
C-H	[CH2]SC1C=CC(c2ccc(Cl)cc2)C=C1 + hydrogen atom ([H])	94.8
C-H	CS[C]1C=CC(c2ccc(Cl)cc2)C=C1 + hydrogen atom ([H])	74.9
C-H	CSC1[C]=CC(c2ccc(Cl)cc2)C=C1 + hydrogen atom ([H])	111.2
C-H	CSC1C=[C]C(c2ccc(Cl)cc2)C=C1 + hydrogen atom ([H])	110.6
C-H	CSC1C=C[C](c2ccc(Cl)cc2)C=C1 + hydrogen atom ([H])	74.0
C-H	CSC1C=CC(c2[c]cc(Cl)cc2)C=C1 + hydrogen atom ([H])	112.8
C-H	CSC1C=CC(c2c[c]c(Cl)cc2)C=C1 + hydrogen atom ([H])	114.3